Calculated conformers of CC/N=C\c1cccs1 (gas phase, atoms numbered as in the SMILES, hydrogens last, ±0.4 kJ/mol)

conformer: shape | ΔE (kJ/mol)
1: C1-C2-N3-C4 180°; N3-C4-C5-C6 179° | 0.0
2: C1-C2-N3-C4 92°; N3-C4-C5-C6 176° | 3.3
3: C1-C2-N3-C4 -166°; N3-C4-C5-C6 -14° | 4.4
4: C1-C2-N3-C4 97°; N3-C4-C5-C6 -25° | 6.5